## Reaction thermochemistry (calculated, gas phase, 298.15 K, from a machine-learned potential, ±3 kJ/mol)

| reaction | reaction enthalpy (kJ/mol) | ΔG (kJ/mol) |
| --- | --- | --- |
| CN(C)c1c[nH]c(F)n1 + nitric acid (O[N+](=O)[O-]) ⇌ CN(C)c1nc(F)[nH]c1[N+](=O)[O-] + water (O) | -121 | -117 |
| CN(C)c1c[nH]c(F)n1 + chlorine (ClCl) ⇌ CN(CCl)c1c[nH]c(F)n1 + hydrogen chloride (Cl) | -141 | -139 |
| CN(C)c1c[nH]c(F)n1 + chlorine (ClCl) ⇌ CN(C)c1nc(F)[nH]c1Cl + hydrogen chloride (Cl) | -96 | -95 |